**Geometry (computed, isolated molecules, Å, at the energy minimum)**

31
C13H13F2NO2
H -2.00 -2.22 1.52
H 2.44 -1.17 0.30
H -2.45 2.38 0.97
C -2.15 -2.21 -0.62
F -2.16 0.74 2.05
C -1.49 -1.97 -1.82
H 0.11 1.77 2.55
C -1.49 -2.04 0.59
C -0.40 2.25 1.71
C 0.10 1.71 0.39
C -0.18 -1.55 -1.81
C -3.52 -2.65 -0.63
C -1.89 2.05 1.84
C 3.39 1.20 -0.68
H -2.02 -2.11 -2.76
H 3.92 0.88 0.22
H 3.92 0.82 -1.55
C -0.16 -1.62 0.59
H 1.41 1.04 -1.53
F -2.33 2.73 2.93
H 0.36 -1.49 1.53
H 3.40 2.29 -0.71
C 0.51 -1.37 -0.60
H -0.19 3.32 1.73
H 2.46 -1.23 -1.46
N -4.62 -3.00 -0.64
C 1.97 0.68 -0.67
H 0.33 -1.35 -2.74
O -0.52 1.77 -0.64
O 1.34 1.20 0.52
C 1.91 -0.84 -0.60

Structure: C[C@@H](Cc1ccc(C#N)cc1)OC(=O)CC(F)F

11
C2H2BFN2O3
O -0.25 -2.07 -0.16
N 0.60 2.46 -0.32
C 1.01 1.71 -1.27
F 1.66 2.06 -2.33
H -0.59 -2.89 0.18
B -0.50 -0.97 0.60
H -1.49 -1.75 2.11
O 0.73 0.41 -1.16
N -0.05 1.57 0.55
O -1.16 -0.92 1.78
C 0.04 0.39 0.04

Structure: OB(O)c1nnc(F)o1

33
C10H18N4O
H -0.25 3.73 1.63
C 0.52 0.98 -1.30
C -0.79 0.27 -1.67
C 0.39 3.08 1.05
C 0.60 0.80 0.21
H -0.46 -2.93 2.71
H -1.13 1.81 0.60
H -0.01 -1.08 -3.27
N -0.20 1.75 0.99
N -1.60 0.05 -3.91
H -0.95 -0.56 2.15
H 1.63 0.90 0.57
H -1.62 0.98 -1.65
H 0.93 -1.12 3.61
C -0.76 -0.33 -3.03
H 0.54 2.02 -1.61
H 1.35 3.02 1.56
C -0.96 -0.78 -0.55
N 3.39 -1.63 1.73
H 1.18 0.38 2.73
H 1.37 0.47 -1.76
C -0.31 -2.56 1.70
H 0.56 3.54 0.07
N 0.16 -0.57 0.36
H -1.19 -2.82 1.12
H -2.08 -0.26 -5.68
C 2.38 -1.22 2.12
H -0.94 -1.80 -0.95
H 0.55 -3.07 1.26
C 1.10 -0.70 2.62
C -0.08 -1.06 1.71
H -1.93 -0.65 -0.05
O -1.40 -0.63 -5.12

Structure: CN[C@@H]1C[C@@H](/C=N/O)CN1[C@@H](C)CC#N